## Bond dissociation enthalpies of FCC1C=CCCC1, computed (isolated molecules, 298.15 K, ±1.9 kJ/mol)

bond,radicals formed,bond dissociation enthalpy (kJ/mol)
C-F,fluorine atom ([F]) + [CH2]C1C=CCCC1,475.6
C-H,FCC1[C]=CCCC1 + hydrogen atom ([H]),458.0
C-H,FCC1C=[C]CCC1 + hydrogen atom ([H]),457.1
C-H,F[CH]C1C=CCCC1 + hydrogen atom ([H]),417.8
C-H,FCC1[CH]CCC=C1 + hydrogen atom ([H]),415.0
C-H,FCC1C=CC[CH]C1 + hydrogen atom ([H]),411.4
C-H,FCC1C=C[CH]CC1 + hydrogen atom ([H]),351.9
C-H,FC[C]1C=CCCC1 + hydrogen atom ([H]),346.9
C-C,[CH2]F + [CH]1C=CCCC1,317.9